Conformers of ClC[C@H]1C=COC1, calculated (gas phase, atoms numbered as in the SMILES, hydrogens last, from a machine-learned potential, ±0.1 kcal/mol)

{"conformer": "1", "shape": "Cl1-C2-C3-C4 -180°", "energy_above_the_lowest_kcal_per_mol": 0.00}
{"conformer": "2", "shape": "Cl1-C2-C3-C4 66°", "energy_above_the_lowest_kcal_per_mol": 0.93}
{"conformer": "3", "shape": "Cl1-C2-C3-C4 -59°", "energy_above_the_lowest_kcal_per_mol": 1.54}